Enthalpies of isomers, calculated (isolated molecules, 298.15 K, ±0.3 kcal/mol):

**C14H16**

isomer                   relative enthalpy (kcal/mol)
C/C=C/C=C\C=C/Cc1ccccc1  2.9
C/C=C/C=C/C=C\Cc1ccccc1  1.1
C/C=C/C=C\C=C\Cc1ccccc1  1.1
C/C=C/C=C/C=C/Cc1ccccc1  0.0

**C14H15NO3**

isomer                                  relative enthalpy (kcal/mol)
C=CC/C=C/OCC(=C)c1ccc([N+](=O)[O-])cc1  1.3
C=CC/C=C\OCC(=C)c1ccc([N+](=O)[O-])cc1  0.0

**C9H17N**

isomer                         relative enthalpy (kcal/mol)
C[C@@H]1CCCC[C@@H]2C[C@H]2N1   6.4
C[C@@H]1CCCC[C@H]2C[C@@H]2N1   4.2
C[C@@H]1CCCC[C@H]2C[C@H]2N1    1.0
C[C@@H]1CCCC[C@@H]2C[C@@H]2N1  0.0

**C13H19N6O2PS**

isomer                                                 relative enthalpy (kcal/mol)
CP(C)[C@@]12CS[C@@]1(C(N)=O)[C@H](NC(=O)Nc1ccncn1)CN2  33.0
CP(C)[C@@]12CS[C@]1(C(N)=O)[C@H](NC(=O)Nc1ccncn1)CN2   1.3
CP(C)[C@@]12CS[C@]1(C(N)=O)[C@@H](NC(=O)Nc1ccncn1)CN2  0.0